# Calculated bond strengths of CS(=O)(=O)CNS(=O)(=O)CS (gas phase, 298.15 K, machine-learned potential, ±2 kJ/mol)

bond,radicals formed,bond dissociation enthalpy (kJ/mol)
C-S,[CH3] + O=[S](=O)CNS(=O)(=O)CS,300
C-S,C[S](=O)=O + [CH2]NS(=O)(=O)CS,275
C-N,[CH2]S(C)(=O)=O + [NH]S(=O)(=O)CS,385
N-S,CS(=O)(=O)C[NH] + O=[S](=O)CS,316
C-S,CS(=O)(=O)CN[S](=O)=O + [CH2]S,289
C-S,[CH2]S(=O)(=O)NCS(C)(=O)=O + [SH],317
C-H,[CH2]S(=O)(=O)CNS(=O)(=O)CS + [H],439
C-H,CS(=O)(=O)[CH]NS(=O)(=O)CS + [H],393
N-H,CS(=O)(=O)C[N]S(=O)(=O)CS + [H],439
C-H,CS(=O)(=O)CNS(=O)(=O)[CH]S + [H],388
S-H,CS(=O)(=O)CNS(=O)(=O)C[S] + [H],368